Conformers (calculated, isolated molecules, atoms numbered as in the SMILES, hydrogens last, ±0.004 eV)

O[C@H]1CC[C@H]2SCC[C@H]3C[C@H]3[C@@H]2C1:

conformer	shape	ΔE (eV)
1	H14-O1-C2-C3 59°; O1 on C2 axial; S6 on C5 equatorial; C11 on C12 equatorial	0.000
2	H14-O1-C2-C3 58°; O1 on C2 axial; S6 on C5 equatorial; C11 on C12 equatorial	0.060
3	H14-O1-C2-C3 174°	0.103
4	H14-O1-C2-C3 177°	0.291
5	H14-O1-C2-C3 56°	0.302

O/N=C(/O)Cc1ccc(C(F)(F)F)cc1:

conformer	shape	ΔE (eV)
1	H16-O1-N2-C3 -176°; N2-C3-O4-H17 3°; N2-C3-C5-C6 -97°; C3-C5-C6-C7 86°; C8-C9-C10-F11 -41°	0.000
2	H16-O1-N2-C3 177°; N2-C3-O4-H17 -3°; N2-C3-C5-C6 97°; C3-C5-C6-C7 -84°; C8-C9-C10-F11 -168°	0.001
3	H16-O1-N2-C3 -176°; N2-C3-O4-H17 2°; N2-C3-C5-C6 -99°; C3-C5-C6-C7 -110°; C8-C9-C10-F11 -157°	0.002
4	H16-O1-N2-C3 177°; N2-C3-O4-H17 -3°; N2-C3-C5-C6 93°; C3-C5-C6-C7 -94°; C8-C9-C10-F11 -150°	0.002

CC(=O)C=C=CS(C)(=O)=O:

conformer	shape	ΔE (eV)
1	C1-C2-C4-C5 4°; C5-C6-S7-C8 -104°	0.000
2	C1-C2-C4-C5 -176°; C5-C6-S7-C8 92°	0.070

O=P(O)(O)[C@H]1CCC[C@H](Br)C1:

conformer	shape	ΔE (eV)
1	O1-P2-O3-H12 15°; O1-P2-O4-H13 -11°; O1-P2-C5-C6 -62°; P2 on C5 equatorial; Br10 on C9 axial	0.000
2	O1-P2-O3-H12 7°; O1-P2-O4-H13 27°; O1-P2-C5-C6 54°; P2 on C5 equatorial; Br10 on C9 axial	0.006
3	O1-P2-O3-H12 -27°; O1-P2-O4-H13 -5°; O1-P2-C5-C6 -179°; P2 on C5 equatorial; Br10 on C9 axial	0.013
4	O1-P2-O3-H12 11°; O1-P2-O4-H13 -15°; O1-P2-C5-C6 -64°; P2 on C5 axial; Br10 on C9 equatorial	0.021
5	O1-P2-O3-H12 37°; O1-P2-O4-H13 8°; O1-P2-C5-C6 52°; P2 on C5 axial; Br10 on C9 equatorial	0.091

N#CC[C@H](Cl)CC1CC1:

conformer	shape	ΔE (eV)
1	C2-C3-C4-Cl5 -177°; C3-C4-C6-C7 56°; C4-C6-C7-C8 -160°	0.000
2	C2-C3-C4-Cl5 -174°; C3-C4-C6-C7 -174°; C4-C6-C7-C8 81°	0.006
3	C2-C3-C4-Cl5 70°; C3-C4-C6-C7 -59°; C4-C6-C7-C8 -144°	0.040
4	C2-C3-C4-Cl5 -174°; C3-C4-C6-C7 -174°; C4-C6-C7-C8 -162°	0.049
5	C2-C3-C4-Cl5 -64°; C3-C4-C6-C7 -64°; C4-C6-C7-C8 92°	0.066

C=CC[C@H]1C[C@H]1CC(C)=O:

conformer	shape	ΔE (eV)
1	C1-C2-C3-C4 1°; C2-C3-C4-C5 -150°; C5-C6-C7-C8 171°; C6-C7-C8-C9 -159°	0.000
2	C1-C2-C3-C4 -124°; C2-C3-C4-C5 -160°; C5-C6-C7-C8 159°; C6-C7-C8-C9 -174°	0.040
3	C1-C2-C3-C4 121°; C2-C3-C4-C5 -164°; C5-C6-C7-C8 150°; C6-C7-C8-C9 35°	0.040
4	C1-C2-C3-C4 -5°; C2-C3-C4-C5 85°; C5-C6-C7-C8 151°; C6-C7-C8-C9 -179°	0.052
5	C1-C2-C3-C4 -119°; C2-C3-C4-C5 87°; C5-C6-C7-C8 151°; C6-C7-C8-C9 -179°	0.057